# Geometry, calculated (isolated molecules, Å, at the energy minimum)

30
C15H14O
H -1.3919 1.1953 3.8647
H 0.6968 -0.8023 -2.6986
C -2.1147 -1.4185 -6.7917
O 0.6455 1.2392 5.3442
C -0.5284 0.5993 1.9909
H 1.5947 1.5071 7.0906
H 2.8400 0.5402 3.8785
C -0.4011 -0.1402 -0.9564
H -1.9513 -2.0512 -8.9659
C 0.6532 -0.1162 -0.1164
H -1.3893 0.1347 -0.6048
C 0.7193 0.9068 4.0302
H -0.2150 -1.2402 -4.9294
C -0.2900 -0.5271 -2.3390
C 1.8362 0.2348 2.0126
C -2.0314 -1.7546 -7.9500
H -2.3219 -0.2978 -2.8463
C 1.8552 1.2221 6.0772
H 2.5721 1.9374 5.6707
C -1.2029 -0.9686 -4.5755
C 0.6405 0.2442 1.2968
H -3.2349 -0.7522 -5.0916
C -1.3319 -0.5705 -3.1979
H -1.4791 0.6184 1.4769
H 2.2992 0.2254 6.0811
C 1.8907 0.5610 3.3665
H 1.6230 -0.3965 -0.5164
H 2.7523 -0.0341 1.5025
C -2.2427 -1.0207 -5.4340
C -0.4925 0.9248 3.3305

Structure: C#C/C=C/C=C/C=C/c1ccc(OC)cc1

30
C15H14O
H 2.0145 -2.0309 2.8551
H -1.3474 2.4514 -1.0069
H 3.2308 -0.2365 0.6263
C 3.2434 -0.8393 1.5271
C -2.8968 -1.0770 -0.9051
C 4.4069 -1.0011 2.1905
H -3.3431 -2.0623 -0.8691
H -2.9370 3.5857 -4.0001
C -1.9633 -0.7120 0.0767
H -0.3377 -2.5889 2.4995
H -1.4275 3.0815 -3.2096
C 0.8364 -1.2513 1.2895
C 1.9993 -1.4267 1.9535
H 7.6023 0.5085 1.1277
C 6.6827 0.0743 1.4313
C -1.4311 0.5748 0.0162
C 5.6310 -0.4160 1.7700
H -3.9541 -0.5007 -2.6873
H 4.4312 -1.6009 3.0924
H -2.7682 3.7378 -2.2379
H 0.8392 -0.6476 0.3896
C -3.2447 -0.2129 -1.9250
C -1.6194 -1.6662 1.1366
C -0.4067 -1.8661 1.6944
H -2.4363 -2.2856 1.4895
H -0.7569 0.9090 0.7925
O -3.0801 1.8413 -3.0216
C -1.7763 1.4615 -1.0020
C -2.5129 3.1338 -3.1101
C -2.6782 1.0627 -1.9837

Structure: C#C/C=C/C=C/C=C\c1ccc(OC)cc1